Conformers, calculated (gas phase, atoms numbered as in the SMILES, hydrogens last, machine-learned potential, ±0.1 kcal/mol):

NCOC(=O)C(N)N:

conformer: shape | relative energy (kcal/mol)
- 1: H9-N1-C2-O3 59°; N1-C2-O3-C4 72°; C2-O3-C4-O5 0°; O3-C4-C6-N7 92°; C4-C6-N7-H14 -67° | 0.00
- 2: H9-N1-C2-O3 60°; N1-C2-O3-C4 176°; C2-O3-C4-O5 1°; O3-C4-C6-N7 172°; C4-C6-N7-H14 -60° | 1.76
- 3: H9-N1-C2-O3 -62°; N1-C2-O3-C4 178°; C2-O3-C4-O5 0°; O3-C4-C6-N7 -117°; C4-C6-N7-H14 -59° | 2.01
- 4: H9-N1-C2-O3 61°; N1-C2-O3-C4 176°; C2-O3-C4-O5 -1°; O3-C4-C6-N7 152°; C4-C6-N7-H14 162° | 2.26
- 5: H9-N1-C2-O3 -63°; N1-C2-O3-C4 174°; C2-O3-C4-O5 0°; O3-C4-C6-N7 63°; C4-C6-N7-H14 -66° | 3.31

NC[C@@H](CCO)c1ccc(C[C@H]2CCN[C@H](CO)C2)cn1:

- 1: H22-N1-C2-C3 -45°; N1-C2-C3-C4 -54°; C2-C3-C4-C5 -59°; C3-C4-C5-O6 -57°; C4-C5-O6-H31 -64°; C11 on C12 axial; C17 on C16 equatorial | 0.00
- 2: H22-N1-C2-C3 -172°; N1-C2-C3-C4 58°; C2-C3-C4-C5 43°; C3-C4-C5-O6 71°; C4-C5-O6-H31 -46°; C11 on C12 axial; C17 on C16 equatorial; hydrogen bond O6-H···N21 1.88 Å; hydrogen bond O18-H···N15 2.21 Å | 0.53
- 3: H22-N1-C2-C3 172°; N1-C2-C3-C4 168°; C2-C3-C4-C5 44°; C3-C4-C5-O6 73°; C4-C5-O6-H31 -47°; C11 on C12 axial; C17 on C16 equatorial; hydrogen bond O6-H···N21 1.85 Å | 0.83
- 4: H22-N1-C2-C3 175°; N1-C2-C3-C4 -52°; C2-C3-C4-C5 89°; C3-C4-C5-O6 81°; C4-C5-O6-H31 -162°; C11 on C12 equatorial; C17 on C16 axial; hydrogen bond N1-H···N21 2.28 Å; hydrogen bond O18-H···N15 2.13 Å | 1.17
- 5: H22-N1-C2-C3 166°; N1-C2-C3-C4 63°; C2-C3-C4-C5 -177°; C3-C4-C5-O6 178°; C4-C5-O6-H31 62°; C11 on C12 axial; C17 on C16 equatorial | 2.21

CC(=O)C/C=C/P:

- 1: C1-C2-C4-C5 -49°; C2-C4-C5-C6 -115°; C5-C6-P7-H15 -134° | 0.00
- 2: C1-C2-C4-C5 -85°; C2-C4-C5-C6 113°; C5-C6-P7-H15 -18° | 0.25
- 3: C1-C2-C4-C5 -168°; C2-C4-C5-C6 131°; C5-C6-P7-H15 114° | 0.30
- 4: C1-C2-C4-C5 84°; C2-C4-C5-C6 -116°; C5-C6-P7-H15 -18° | 0.35
- 5: C1-C2-C4-C5 -168°; C2-C4-C5-C6 128°; C5-C6-P7-H15 -18° | 0.36

CC(=O)C/C=C\P:

- 1: C1-C2-C4-C5 86°; C2-C4-C5-C6 -109°; C5-C6-P7-H15 124° | 0.00
- 2: C1-C2-C4-C5 -74°; C2-C4-C5-C6 105°; C5-C6-P7-H15 147° | 0.02
- 3: C1-C2-C4-C5 -84°; C2-C4-C5-C6 108°; C5-C6-P7-H15 140° | 0.53
- 4: C1-C2-C4-C5 73°; C2-C4-C5-C6 92°; C5-C6-P7-H15 -153° | 0.89
- 5: C1-C2-C4-C5 -177°; C2-C4-C5-C6 110°; C5-C6-P7-H15 -73° | 1.21

O=C(CS)C[C@@H](O)[N+](=O)[O-]:

- 1: O1-C2-C3-S4 -113°; C2-C3-S4-H13 56°; O1-C2-C5-C6 43°; C2-C5-C6-O7 -54°; C5-C6-O7-H17 40°; hydrogen bond O7-H···O1 1.91 Å | 0.00
- 2: O1-C2-C3-S4 -115°; C2-C3-S4-H13 64°; O1-C2-C5-C6 -46°; C2-C5-C6-O7 168°; C5-C6-O7-H17 170° | 0.90
- 3: O1-C2-C3-S4 101°; C2-C3-S4-H13 -63°; O1-C2-C5-C6 8°; C2-C5-C6-O7 -55°; C5-C6-O7-H17 58°; hydrogen bond O7-H···O1 2.03 Å | 1.01
- 4: O1-C2-C3-S4 122°; C2-C3-S4-H13 83°; O1-C2-C5-C6 22°; C2-C5-C6-O7 -59°; C5-C6-O7-H17 53°; hydrogen bond O7-H···O1 1.99 Å | 1.94
- 5: O1-C2-C3-S4 -117°; C2-C3-S4-H13 -85°; O1-C2-C5-C6 -41°; C2-C5-C6-O7 168°; C5-C6-O7-H17 172° | 2.11

N#CCC(=S)OCCF:

- 1: C2-C3-C4-S5 128°; C3-C4-O6-C7 180°; C4-O6-C7-C8 179°; O6-C7-C8-F9 -70° | 0.00
- 2: C2-C3-C4-S5 127°; C3-C4-O6-C7 179°; C4-O6-C7-C8 85°; O6-C7-C8-F9 66° | 0.60
- 3: C2-C3-C4-S5 114°; C3-C4-O6-C7 178°; C4-O6-C7-C8 -85°; O6-C7-C8-F9 -69° | 1.13
- 4: C2-C3-C4-S5 134°; C3-C4-O6-C7 -180°; C4-O6-C7-C8 -177°; O6-C7-C8-F9 180° | 1.19
- 5: C2-C3-C4-S5 138°; C3-C4-O6-C7 177°; C4-O6-C7-C8 -111°; O6-C7-C8-F9 69° | 1.86